# Calculated geometry (gas phase, Å, at the energy minimum)

9
C3H4BrCl
H -1.6552 0.1135 1.7247
C -0.5970 -0.0198 -0.1051
C 0.6639 0.0260 -0.8877
Cl 0.9228 -1.5379 -1.7246
Br 0.7354 0.5049 2.3630
C -0.7104 0.1550 1.2078
H 1.5277 0.1990 -0.2560
H 0.6208 0.7811 -1.6674
H -1.5080 -0.2218 -0.6548
SMILES: ClC/C=C\Br

20
C8H10O2
C 2.5478 -0.8933 -1.5847
H 2.0532 1.6629 -0.8875
H -2.4454 -0.3498 2.5411
C 1.1600 0.7506 0.7898
H -0.0290 0.2365 2.5164
C -1.2649 0.1836 0.7985
H 2.4359 -1.8980 -1.9792
H 3.0212 -0.9081 -0.6033
C 1.1581 1.0734 -0.6998
H -4.5273 -0.7505 1.3157
C -0.1026 0.3841 1.4458
C -3.6272 -0.4464 0.8030
C -2.4850 -0.2245 1.4656
H -3.6762 -0.3300 -0.2713
H 3.1961 -0.3132 -2.2435
H 0.2695 1.6280 -0.9880
O 2.2043 0.7662 1.4159
C 1.2091 -0.2150 -1.5095
H -1.3152 0.2992 -0.2784
O 0.2177 -0.6558 -2.0464
SMILES: C=C/C=C/C(=O)CC(C)=O

20
C8H10O2
H 4.3123 1.1298 -1.1283
O -0.5947 -0.0441 -1.4205
C 2.0781 0.0737 -0.1424
H -2.2012 -1.5997 -0.3184
H -3.9615 -0.0216 0.8532
H -3.2353 1.2426 1.8728
H 1.4515 0.6449 -2.1485
H 3.6448 1.5513 -2.7995
H -1.0019 -2.2267 0.8625
C -1.4262 -1.3391 0.3982
C -1.9823 -0.4459 1.4984
H -2.7464 1.0372 0.1618
C -3.0467 0.5283 1.0781
H 2.9496 0.0741 0.5045
C 3.4784 1.1323 -1.8184
C -0.3486 -0.5597 -0.3462
C 2.2850 0.6353 -1.4634
C 0.9435 -0.4551 0.3599
O -1.5545 -0.5089 2.6285
H 0.9561 -0.8487 1.3679
SMILES: C=C/C=C\C(=O)CC(C)=O

27
C11H11N3O2
H -1.1687 0.8472 -2.1681
O -3.1161 -0.7384 2.8895
C 2.6954 -1.7252 -1.0077
H -0.0078 2.1424 -1.8592
C -0.4108 1.2072 -1.4735
N -1.1065 0.3170 2.8374
H -0.3465 -1.3385 -2.4347
H -0.7010 -0.3438 3.4744
N -2.2230 0.9788 0.1335
H 1.9551 1.4773 -0.1814
C 1.5424 -2.0443 -1.7227
O -0.4145 2.2005 0.7073
C 0.5469 -1.0891 -1.8780
C 1.8486 0.4947 -0.6184
N 4.5643 -3.4961 -0.7051
C -2.3912 0.1375 2.4580
C 2.8480 -0.4507 -0.4560
C 3.7286 -2.7059 -0.8402
H -2.6958 2.1567 1.7617
H -3.9473 0.9837 1.2894
C -2.8816 1.1407 1.4169
H 1.4302 -3.0306 -2.1480
C -1.0119 1.5201 -0.1170
H -2.6230 0.3477 -0.5364
H 3.7460 -0.2122 0.0946
C 0.6875 0.1834 -1.3293
H -0.5473 1.0399 2.4130
SMILES: N#Cc1ccc(CC(=O)NCC(N)=O)cc1